## Bonds broken and formed (calculated, isolated molecules, 298.15 K, bond dissociation enthalpies in kJ/mol, machine-learned potential, ±2 kJ/mol)

C#CC(=O)CC=O + O → C#CC(=O)C(O)C=O + [H][H]; broken C-H in C#CC(=O)CC=O 374, O-H in O 496; formed C-O in C#CC(=O)C(O)C=O 356, H-H in [H][H] 435; ΔH 870 - 791 = 79 kJ/mol

C#CC1CSCS1 + ClCl → C#CCl + ClC1CSCS1; broken C-C in C#CC1CSCS1 478, Cl-Cl in ClCl 242; formed C-Cl in C#CCl 459, C-Cl in ClC1CSCS1 313; ΔH 720 - 772 = -52 kJ/mol

O=[N+]([O-])CNCS + CCl → CNC[N+](=O)[O-] + SCCl; broken N-C in O=[N+]([O-])CNCS 333, C-Cl in CCl 350; formed N-C in CNC[N+](=O)[O-] 356, C-Cl in SCCl 318; ΔH 683 - 674 = 9 kJ/mol

O=CCCC(F)Cl + C → CCCC=O + FCCl; broken C-C in O=CCCC(F)Cl 388, C-H in C 438; formed C-C in CCCC=O 374, C-H in FCCl 414; ΔH 826 - 788 = 38 kJ/mol